Bond dissociation enthalpies, calculated (gas phase, 298.15 K, some bonds left out, from a machine-learned potential, ±0.6 kcal/mol)

**NC(O)(Br)CCCO**

bond: radicals formed | bond dissociation enthalpy (kcal/mol)
- C-Br: N[C](O)CCCO + [Br] | 72.7
- C-C: [CH2]CC(N)(O)Br + [CH2]O | 91.4
- C-C: N[C](O)Br + [CH2]CCO | 91.5
- C-N: [NH2] + OCCC[C](O)Br | 94.7
- C-H: NC(O)(Br)CC[CH]O + [H] | 96.2
- C-H: NC(O)(Br)C[CH]CO + [H] | 98.7
- C-O: [CH2]CCC(N)(O)Br + [OH] | 98.9
- C-O: N[C](Br)CCCO + [OH] | 101.0
- O-H: NC(O)(Br)CCC[O] + [H] | 109.1

**Fc1ccc(Cc2ccccc2)[nH]1**

- C-H: Fc1ccc([CH]c2ccccc2)[nH]1 + [H] | 79.7
- N-H: FC1=CC=C(Cc2ccccc2)[N]1 + [H] | 83.5
- C-C: [CH2]c1ccc(F)[nH]1 + [c]1ccccc1 | 88.2
- C-C: Fc1cc[c][nH]1 + [CH2]c1ccccc1 | 99.6
- C-H: Fc1ccc(Cc2c[c]ccc2)[nH]1 + [H] | 112.5
- C-H: Fc1ccc(Cc2[c]cccc2)[nH]1 + [H] | 112.6
- C-H: Fc1ccc(Cc2cc[c]cc2)[nH]1 + [H] | 112.9
- C-H: Fc1c[c]c(Cc2ccccc2)[nH]1 + [H] | 119.4
- C-H: Fc1[c]cc(Cc2ccccc2)[nH]1 + [H] | 121.1
- C-F: [F] + [c]1ccc(Cc2ccccc2)[nH]1 | 129.0

**CCC(NC(=O)c1ccccc1)C1CC1**

- C-C: [CH2]C + O=C(N[CH]C1CC1)c1ccccc1 | 81.9
- C-C: [CH3] + [CH2]C(NC(=O)c1ccccc1)C1CC1 | 90.1
- C-C: CC[CH]NC(=O)c1ccccc1 + [CH]1CC1 | 92.6
- C-H: CC[C](NC(=O)c1ccccc1)C1CC1 + [H] | 93.2
- C-N: CC[CH]C1CC1 + [NH]C(=O)c1ccccc1 | 93.5
- C-N: CCC([NH])C1CC1 + O=[C]c1ccccc1 | 96.6
- C-H: C[CH]C(NC(=O)c1ccccc1)C1CC1 + [H] | 99.5
- C-C: CCC(N[C]=O)C1CC1 + [c]1ccccc1 | 100.7
- C-H: [CH2]CC(NC(=O)c1ccccc1)C1CC1 + [H] | 101.2
- N-H: CCC([N]C(=O)c1ccccc1)C1CC1 + [H] | 104.9
- C-H: CCC(NC(=O)c1ccccc1)[C]1CC1 + [H] | 106.6
- C-H: CCC(NC(=O)c1ccccc1)C1[CH]C1 + [H] | 109.0
- C-H: CCC(NC(=O)c1[c]cccc1)C1CC1 + [H] | 110.3
- C-H: CCC(NC(=O)c1c[c]ccc1)C1CC1 + [H] | 112.7
- C-H: CCC(NC(=O)c1cc[c]cc1)C1CC1 + [H] | 112.8

**CSC1CC(=O)N(c2ccccc2)C1**

- C-S: C[S] + O=C1C[CH]CN1c1ccccc1 | 70.9
- C-S: [CH3] + O=C1CC([S])CN1c1ccccc1 | 74.6
- C-H: CS[C]1CC(=O)N(c2ccccc2)C1 + [H] | 91.8
- C-H: CSC1[CH]N(c2ccccc2)C(=O)C1 + [H] | 92.2
- C-H: CSC1[CH]C(=O)N(c2ccccc2)C1 + [H] | 93.2
- C-H: [CH2]SC1CC(=O)N(c2ccccc2)C1 + [H] | 94.1
- C-N: CSC1C[N]C(=O)C1 + [c]1ccccc1 | 108.4
- C-H: CSC1CC(=O)N(c2[c]cccc2)C1 + [H] | 112.0
- C-H: CSC1CC(=O)N(c2c[c]ccc2)C1 + [H] | 112.6
- C-H: CSC1CC(=O)N(c2cc[c]cc2)C1 + [H] | 113.4

**C=Cc1cccc(C(C)C)c1**

- C-C: C=Cc1cccc([CH]C)c1 + [CH3] | 76.4
- C-H: C=Cc1cccc([C](C)C)c1 + [H] | 86.8
- C-C: C=Cc1c[c]ccc1 + C[CH]C | 100.7
- C-H: [CH2]C(C)c1cccc(C=C)c1 + [H] | 101.5
- C-H: C=[C]c1cccc(C(C)C)c1 + [H] | 103.1
- C-H: [CH]=Cc1cccc(C(C)C)c1 + [H] | 110.9
- C-H: C=Cc1[c]c(C(C)C)ccc1 + [H] | 112.2
- C-H: C=Cc1cc[c]c(C(C)C)c1 + [H] | 112.3
- C-H: C=Cc1c[c]cc(C(C)C)c1 + [H] | 112.4
- C-H: C=Cc1[c]ccc(C(C)C)c1 + [H] | 112.4
- C-C: [CH]=C + CC(C)c1c[c]ccc1 | 115.6

**c1cnc2[nH]cnc2n1**

- N-H: C1=Nc2nccnc2[N]1 + [H] | 107.2
- C-H: [c]1cnc2[nH]cnc2n1 + [H] | 108.5
- C-H: [c]1cnc2nc[nH]c2n1 + [H] | 109.4
- C-H: [c]1nc2nccnc2[nH]1 + [H] | 115.1

**CC(=O)C=COc1ccccc1**

- C-O: CC(=O)C=C[O] + [c]1ccccc1 | 79.6
- C-O: [CH]=CC(C)=O + [O]c1ccccc1 | 80.7
- C-C: [CH3] + O=[C]C=COc1ccccc1 | 83.4
- C-H: [CH2]C(=O)C=COc1ccccc1 + [H] | 96.0
- C-C: C[C]=O + [CH]=COc1ccccc1 | 100.2
- C-H: CC(=O)C=[C]Oc1ccccc1 + [H] | 109.0
- C-H: CC(=O)C=COc1c[c]ccc1 + [H] | 112.9
- C-H: CC(=O)[C]=COc1ccccc1 + [H] | 113.3
- C-H: CC(=O)C=COc1[c]cccc1 + [H] | 113.3
- C-H: CC(=O)C=COc1cc[c]cc1 + [H] | 113.6

**NC1CCCC(C(=O)CC(=O)O)C1NC(=O)c1ccoc1**

- C-C: NC1CCCC([C]=O)C1NC(=O)c1ccoc1 + [CH2]C(=O)O | 78.9
- C-C: NC1CCC[CH]C1NC(=O)c1ccoc1 + O=[C]CC(=O)O | 85.8
- C-C: [CH2]C(=O)C1CCCC(N)C1NC(=O)c1ccoc1 + O=[C]O | 85.8
- C-H: NC1CCC[C](C(=O)CC(=O)O)C1NC(=O)c1ccoc1 + [H] | 88.8
- C-H: NC1CCCC(C(=O)CC(=O)O)[C]1NC(=O)c1ccoc1 + [H] | 90.1
- C-H: N[C]1CCCC(C(=O)CC(=O)O)C1NC(=O)c1ccoc1 + [H] | 91.7
- C-H: NC1CCCC(C(=O)[CH]C(=O)O)C1NC(=O)c1ccoc1 + [H] | 94.4
- C-N: [NH]C1C(N)CCCC1C(=O)CC(=O)O + O=[C]c1ccoc1 | 96.8
- C-H: NC1C[CH]CC(C(=O)CC(=O)O)C1NC(=O)c1ccoc1 + [H] | 97.0
- C-H: NC1CC[CH]C(C(=O)CC(=O)O)C1NC(=O)c1ccoc1 + [H] | 98.2
- C-N: NC1[CH]C(C(=O)CC(=O)O)CCC1 + [NH]C(=O)c1ccoc1 | 98.4
- C-H: NC1[CH]CCC(C(=O)CC(=O)O)C1NC(=O)c1ccoc1 + [H] | 99.7
- N-H: [NH]C1CCCC(C(=O)CC(=O)O)C1NC(=O)c1ccoc1 + [H] | 101.4
- N-H: NC1CCCC(C(=O)CC(=O)O)C1[N]C(=O)c1ccoc1 + [H] | 107.1
- C-C: NC1CCCC(C(=O)CC(=O)O)C1N[C]=O + [c]1ccoc1 | 109.6
- O-H: NC1CCCC(C(=O)CC([O])=O)C1NC(=O)c1ccoc1 + [H] | 110.0
- C-O: NC1CCCC(C(=O)C[C]=O)C1NC(=O)c1ccoc1 + [OH] | 110.3
- C-H: NC1CCCC(C(=O)CC(=O)O)C1NC(=O)c1c[c]oc1 + [H] | 119.8
- C-H: NC1CCCC(C(=O)CC(=O)O)C1NC(=O)c1[c]coc1 + [H] | 120.2
- C-H: NC1CCCC(C(=O)CC(=O)O)C1NC(=O)c1[c]occ1 + [H] | 121.3